**Deprotonation enthalpies, computed (gas phase, 298.15 K, machine-learned potential, ±1.9 kJ/mol)**

**COCN=CC=CN**

ion formed	atom	deprotonation enthalpy (kJ/mol)
COCN=CC=C[NH-]	N	1479

**N#CCC=CC=N**

ion formed	atom	deprotonation enthalpy (kJ/mol)
N#C[CH-]C=CC=N	C	1412